Vibrations, calculated (isolated molecules, harmonic):

**C#CC[Si@](C)(CCC)[C@]1(F)CCC[C@H](CO)N1, C13H24FNOSi**

Frequencies (harmonic, cm-1): 29, 40, 48, 65, 78, 94, 101, 125, 128, 140, 152, 168, 186, 195, 215, 224, 254, 265, 289, 296, 326, 335, 357, 392, 416, 434, 450, 480, 506, 544, 609, 628, 636, 654, 678, 690, 710, 731, 776, 792, 801, 808, 831, 843, 858, 897, 900, 913, 934, 964, 981, 1000, 1023, 1045, 1059, 1088, 1095, 1122, 1136, 1149, 1172, 1180, 1188, 1223, 1228, 1252, 1260, 1282, 1291, 1304, 1326, 1331, 1366, 1372, 1376, 1381, 1386, 1418, 1420, 1440, 1442, 1450, 1463, 1469, 1477, 1492, 1503, 1503, 1509, 1513, 1517, 1550, 2160, 2982, 2997, 3011, 3030, 3032, 3033, 3033, 3034, 3042, 3045, 3062, 3069, 3084, 3086, 3093, 3095, 3100, 3103, 3113, 3116, 3122, 3458, 3498, 3781
Zero-point energy: 927 kJ/mol
Entropy at 298.15 K (vibrations below 60 cm^-1 counted as 60): 620.4 J/(mol K)
Rotational constants (GHz): 0.576, 0.304, 0.260

**C#CC[Si@](C)(CCC)[C@@]1(F)CCC[C@H](CO)N1, C13H24FNOSi**

Frequencies (harmonic, cm-1): 30, 49, 50, 69, 84, 88, 104, 131, 133, 145, 152, 172, 184, 199, 218, 235, 255, 264, 273, 302, 328, 335, 360, 394, 402, 444, 476, 489, 522, 572, 603, 612, 648, 654, 668, 676, 697, 718, 750, 756, 779, 800, 813, 818, 843, 882, 896, 917, 929, 965, 974, 1010, 1020, 1059, 1068, 1088, 1093, 1116, 1136, 1158, 1177, 1191, 1201, 1209, 1236, 1249, 1261, 1291, 1305, 1325, 1338, 1343, 1374, 1376, 1384, 1396, 1402, 1415, 1418, 1441, 1456, 1459, 1461, 1463, 1474, 1487, 1499, 1503, 1505, 1509, 1513, 1567, 2160, 2979, 3008, 3017, 3027, 3029, 3031, 3033, 3034, 3035, 3050, 3056, 3071, 3074, 3088, 3088, 3098, 3109, 3110, 3112, 3122, 3124, 3459, 3546, 3737
Zero-point energy: 927 kJ/mol
Entropy at 298.15 K (vibrations below 60 cm^-1 counted as 60): 618.4 J/(mol K)
Rotational constants (GHz): 0.534, 0.325, 0.247

**C#CC[Si@](C)(CCC)[C@@]1(F)CCC[C@@H](CO)N1, C13H24FNOSi**

Frequencies (harmonic, cm-1): 27, 42, 61, 73, 77, 102, 113, 120, 123, 149, 170, 175, 188, 188, 210, 233, 262, 272, 275, 306, 332, 349, 370, 403, 410, 430, 461, 471, 483, 530, 561, 612, 630, 652, 666, 691, 709, 728, 780, 786, 792, 823, 832, 863, 884, 900, 901, 927, 965, 977, 994, 1025, 1030, 1052, 1079, 1088, 1098, 1120, 1134, 1145, 1171, 1180, 1188, 1202, 1232, 1233, 1257, 1263, 1291, 1303, 1314, 1339, 1354, 1377, 1380, 1380, 1388, 1400, 1411, 1443, 1446, 1449, 1464, 1466, 1474, 1486, 1492, 1502, 1502, 1509, 1523, 1524, 2161, 2969, 2998, 3009, 3028, 3030, 3034, 3036, 3037, 3042, 3049, 3056, 3072, 3085, 3086, 3093, 3094, 3095, 3107, 3110, 3115, 3118, 3458, 3460, 3770
Zero-point energy: 927 kJ/mol
Entropy at 298.15 K (vibrations below 60 cm^-1 counted as 60): 616.0 J/(mol K)
Rotational constants (GHz): 0.466, 0.373, 0.308

**C#CC[Si@](CNC)(c1ncc(Cl)[nH]1)[C@H](C)/C(=C\C(=O)O)C(=O)F, C14H17ClFN3O3Si**

Frequencies (harmonic, cm-1): 16, 28, 32, 38, 46, 62, 66, 75, 86, 95, 112, 134, 136, 151, 160, 162, 178, 189, 197, 235, 241, 259, 266, 287, 295, 307, 329, 338, 348, 390, 403, 440, 476, 489, 541, 570, 610, 616, 629, 633, 646, 653, 692, 705, 716, 742, 756, 767, 786, 792, 810, 827, 845, 896, 915, 933, 960, 970, 975, 984, 1004, 1021, 1078, 1119, 1128, 1131, 1141, 1164, 1169, 1173, 1177, 1187, 1219, 1250, 1262, 1273, 1301, 1330, 1338, 1371, 1407, 1418, 1430, 1440, 1448, 1455, 1468, 1493, 1504, 1509, 1522, 1523, 1556, 1665, 1787, 1863, 2159, 2976, 2995, 3040, 3041, 3068, 3076, 3085, 3097, 3123, 3126, 3152, 3232, 3269, 3442, 3458, 3494, 3770
Zero-point energy: 789 kJ/mol
Entropy at 298.15 K (vibrations below 60 cm^-1 counted as 60): 718.2 J/(mol K)
Rotational constants (GHz): 0.330, 0.135, 0.130

**C#CC[Si@](CNC)(c1ncc(Cl)[nH]1)[C@@H](C)/C(=C/C(=O)O)C(=O)F, C14H17ClFN3O3Si**

Frequencies (harmonic, cm-1): 18, 19, 26, 35, 45, 60, 67, 75, 80, 88, 98, 134, 138, 146, 159, 165, 173, 183, 204, 223, 239, 247, 264, 271, 278, 297, 316, 337, 345, 367, 387, 446, 482, 516, 545, 559, 605, 622, 627, 637, 654, 656, 687, 704, 718, 728, 748, 770, 793, 802, 820, 831, 854, 911, 923, 933, 960, 969, 976, 994, 1004, 1021, 1100, 1109, 1128, 1129, 1142, 1161, 1170, 1182, 1184, 1194, 1200, 1211, 1262, 1284, 1309, 1322, 1378, 1379, 1400, 1402, 1420, 1444, 1445, 1455, 1469, 1500, 1509, 1511, 1518, 1531, 1552, 1673, 1805, 1870, 2165, 2970, 2997, 3030, 3036, 3040, 3045, 3084, 3093, 3115, 3124, 3126, 3204, 3269, 3382, 3461, 3510, 3782
Zero-point energy: 788 kJ/mol
Entropy at 298.15 K (vibrations below 60 cm^-1 counted as 60): 722.4 J/(mol K)
Rotational constants (GHz): 0.237, 0.198, 0.153

**C#CC[Si@](CNC)(c1ncc(Cl)[nH]1)[C@@H](C)/C(=C\C(=O)O)C(=O)F, C14H17ClFN3O3Si**

Frequencies (harmonic, cm-1): 20, 30, 39, 45, 57, 59, 67, 77, 80, 88, 118, 144, 150, 153, 163, 165, 180, 186, 194, 232, 242, 252, 270, 286, 293, 303, 324, 336, 360, 390, 398, 428, 477, 500, 549, 569, 604, 616, 627, 634, 640, 649, 692, 704, 719, 727, 744, 788, 792, 796, 820, 831, 849, 916, 920, 932, 961, 970, 982, 988, 1004, 1023, 1080, 1123, 1129, 1130, 1140, 1168, 1172, 1175, 1181, 1200, 1223, 1257, 1268, 1278, 1307, 1333, 1340, 1376, 1404, 1413, 1430, 1436, 1446, 1456, 1469, 1496, 1504, 1507, 1515, 1525, 1552, 1671, 1793, 1846, 2161, 2973, 2996, 3029, 3038, 3042, 3076, 3084, 3096, 3113, 3125, 3139, 3230, 3268, 3412, 3460, 3521, 3771
Zero-point energy: 790 kJ/mol
Entropy at 298.15 K (vibrations below 60 cm^-1 counted as 60): 717.4 J/(mol K)
Rotational constants (GHz): 0.350, 0.141, 0.124